**Bond strengths of N#CCC=CCOO, calculated (gas phase, 298.15 K, some bonds left out, from a machine-learned potential, ±0.5 kcal/mol)**

| bond | radicals formed | bond dissociation enthalpy (kcal/mol) |
| --- | --- | --- |
| C-C | [C]#N + [CH2]C=CCOO | 105.4 |
| C-C | [CH2]C#N + [CH]=CCOO | 94.4 |
| C-O | [CH2]C=CCC#N + [O]O | 55.3 |
| O-O | N#CCC=CC[O] + [OH] (hydroxyl radical) | 43.8 |
| C-H | N#C[CH]C=CCOO + [H] (hydrogen atom) | 81.3 |
| C-H | N#CC[C]=CCOO + [H] (hydrogen atom) | 110.1 |
| C-H | N#CCC=[C]COO + [H] (hydrogen atom) | 109.5 |
| O-H | N#CCC=CCO[O] + [H] (hydrogen atom) | 86.3 |